**Computed proton affinities (gas phase, 298.15 K, ±0.02 eV)**

**CC(=O)OC(=O)CCc1ccccc1**

ion formed	atom	proton affinity (eV)
CC(=O)OC(=[OH+])CCc1ccccc1	O	8.897
CC(=[OH+])OC(=O)CCc1ccccc1	O	8.889

**CC(=O)OC(=O)CCl**

ion formed	atom	proton affinity (eV)
CC(=[OH+])OC(=O)CCl	O	8.349
CC(=O)OC(=[OH+])CCl	O	8.316